## Reaction thermochemistry, calculated (gas phase, 298.15 K, ±3 to 5 kJ/mol)

reaction	type	reaction enthalpy (kJ/mol)	Gibbs energy of reaction (kJ/mol)
CC(C)(C)CC#CCS(C)(=O)=O + C = CC#CCC(C)(C)C + CS(C)(=O)=O	exchange of groups with methane	7.8	-4.7
CC(C)(C)CC#CCS(C)(=O)=O + ClCl = CC(C)(CCl)CC#CCS(C)(=O)=O + Cl	chlorination of a saturated carbon	-128.7	-124.1
CC(C)(C)CC#CCS(C)(=O)=O + [H][H] = CC(C)(C)CC=CCS(C)(=O)=O	hydrogenation of the C#C bond to C=C	-165.5	-127.7
CC(C)(C)CC#CCS(C)(=O)=O + C = CC + CC(C)CC#CCS(C)(=O)=O	exchange of groups with methane	24.1	18.1
OCCc1cc(-c2cccs2)n[nH]1 + C = CCc1cc(-c2cccs2)n[nH]1 + CO	exchange of groups with methane	33.8	22.9
OCCc1cc(-c2cccs2)n[nH]1 + O[N+](=O)[O-] = O=[N+]([O-])c1ccsc1-c1cc(CCO)[nH]n1 + O	nitration of the aromatic ring with nitric acid	-111.3	-103.1
OCCc1cc(-c2cccs2)n[nH]1 = O=CCc1cc(-c2cccs2)n[nH]1 + [H][H]	loss of hydrogen from the alcohol	79.3	42.4
OCCc1cc(-c2cccs2)n[nH]1 = C=Cc1cc(-c2cccs2)n[nH]1 + O	loss of water	36.6	-11.8
O=S(=O)(Nc1ncnc(Cc2ccccc2)n1)C1NCCCS1 + ClCl = O=S(=O)(Nc1ncnc(Cc2ccc(Cl)cc2)n1)C1NCCCS1 + Cl	chlorination of the aromatic ring	-113.2	-108.7
O=S(=O)(Nc1ncnc(Cc2ccccc2)n1)C1NCCCS1 + O[N+](=O)[O-] = O=[N+]([O-])c1ccc(Cc2ncnc(NS(=O)(=O)C3NCCCS3)n2)cc1 + O	nitration of the aromatic ring with nitric acid	-132.2	-123.9
O=S(=O)(Nc1ncnc(Cc2ccccc2)n1)C1NCCCS1 + ClCl = O=S(=O)(Nc1ncnc(Cc2ccccc2)n1)C1NCC(Cl)CS1 + Cl	chlorination of a saturated carbon	-137.4	-132.2
O=S(=O)(Nc1ncnc(Cc2ccccc2)n1)C1NCCCS1 + ClCl = O=S(=O)(Nc1ncnc(Cc2cccc(Cl)c2)n1)C1NCCCS1 + Cl	chlorination of the aromatic ring	-120.4	-115.7
O=C(Cc1cccs1)ON=Cc1ccncc1 + O[N+](=O)[O-] = O=C(Cc1sccc1[N+](=O)[O-])ON=Cc1ccncc1 + O	nitration of the aromatic ring with nitric acid	-123.3	-116.1
O=C(Cc1cccs1)ON=Cc1ccncc1 + ClCl = O=C(Cc1cccs1)ON=Cc1ccnc(Cl)c1 + Cl	chlorination of the aromatic ring	-127.4	-123.7
O=C(Cc1cccs1)ON=Cc1ccncc1 + C = CC(=O)ON=Cc1ccncc1 + Cc1cccs1	exchange of groups with methane	3.0	-15.2
O=C(Cc1cccs1)ON=Cc1ccncc1 + [H][H] = O=C(Cc1cccs1)ONCc1ccncc1	hydrogenation of the C=N bond	-76.1	-38.6
Cc1cnc(S)nc1 + ClCl = Sc1ncc(CCl)cn1 + Cl	chlorination of a saturated carbon	-109.2	-105.5
Cc1cnc(S)nc1 + O[N+](=O)[O-] = Cc1cnc(S)nc1[N+](=O)[O-] + O	nitration of the aromatic ring with nitric acid	-108.4	-100.6
Cc1cnc(S)nc1 + ClCl = Cc1cnc(S)nc1Cl + Cl	chlorination of the aromatic ring	-132.4	-127.6
COC(=O)c1ccc(O)cc1 + C = COC=O + Cc1ccc(O)cc1	exchange of groups with methane	47.4	35.4
COC(=O)c1ccc(O)cc1 + O = CO + O=C(O)c1ccc(O)cc1	hydrolysis of the C(=O)-O bond	20.2	15.5
COC(=O)c1ccc(O)cc1 + ClCl = COC(=O)c1ccc(O)c(Cl)c1 + Cl	chlorination of the aromatic ring	-126.6	-123.5
COC(=O)c1ccc(O)cc1 + O[N+](=O)[O-] = COC(=O)c1ccc(O)cc1[N+](=O)[O-] + O	nitration of the aromatic ring with nitric acid	-95.5	-89.4
C=C(C)C(O)C(=O)CB(O)O + ClCl = C=C(C)C(O)(Cl)C(=O)CB(O)O + Cl	chlorination of a saturated carbon	-142.0	-138.5
C=C(C)C(O)C(=O)CB(O)O + Br = CC(C)(Br)C(O)C(=O)CB(O)O	addition of hydrogen bromide to the C=C bond	-82.2	-33.1
C=C(C)C(O)C(=O)CB(O)O + C=CC=C = CC1(C(O)C(=O)CB(O)O)CC=CCC1	Diels-Alder reaction with 1,3-butadiene	-166.1	-99.3
C=C(C)C(O)C(=O)CB(O)O + BrBr = CC(Br)(CBr)C(O)C(=O)CB(O)O	addition of bromine to the C=C bond	-119.6	-68.0